# Computed geometry (isolated molecules, Å, at the energy minimum)

20
C6H10N2O2
N -1.75 0.64 1.54
O -0.97 -0.07 2.47
H 1.32 -0.11 -1.79
H 1.50 3.28 -0.30
C -1.20 0.66 0.39
H 0.93 -2.03 0.21
N 1.75 1.71 0.66
O 1.04 2.44 -0.30
H -0.78 -1.99 0.69
C 0.10 -0.02 0.02
H -0.24 0.69 -2.09
H -1.75 1.21 -0.36
C 0.27 -0.09 -1.52
C -0.04 -1.57 0.02
H -1.48 0.01 3.27
H -1.42 -1.47 -1.67
C -0.35 -1.50 -1.49
C 1.25 0.54 0.80
H 1.74 -0.07 1.55
H 0.10 -2.26 -2.13

Structure: O/N=C\C1(/C=N\O)CCC1

32
C13H16N2O
C 1.10 -2.39 4.20
H -0.17 1.63 2.13
H -0.50 1.32 -5.04
H 0.69 -3.40 4.26
C -0.85 1.21 -4.02
H 0.28 -3.52 2.14
H 1.62 1.11 -0.95
N 0.71 -2.68 1.82
C 0.07 2.49 1.53
C -2.21 1.08 -3.76
N 0.43 -0.05 0.36
C 0.46 2.39 0.26
C 0.61 -1.29 -0.21
H -2.07 0.84 -0.38
H 0.80 -3.37 -0.16
C -0.37 1.08 -1.66
H -2.92 1.08 -4.58
H 0.42 -1.71 4.70
H 1.12 1.31 -3.17
H -0.03 3.46 2.00
H -3.70 0.84 -2.24
C 0.73 -2.47 0.42
C 1.29 -1.91 2.78
H 0.67 3.28 -0.31
H 0.60 -1.32 -1.29
O 1.92 -0.89 2.54
H 0.95 0.03 1.24
C 0.62 1.10 -0.51
C 0.06 1.21 -2.97
C -2.65 0.94 -2.45
C -1.74 0.94 -1.40
H 2.05 -2.35 4.71

Structure: C=C[C@@H](N/C=C\NC(C)=O)c1ccccc1

16
C5H6BrNO3
H -3.19 0.71 -1.04
N -2.22 0.81 -0.81
H 2.79 -1.10 -0.00
O 1.92 0.72 -0.37
H -0.21 0.60 1.42
C -0.21 0.17 0.41
C -1.68 -0.06 0.06
H 0.44 -1.73 1.29
O 0.28 2.06 -1.08
C 0.65 -1.08 0.45
O -2.28 -0.96 0.61
C 2.03 -0.47 0.44
H 2.33 -0.17 1.45
Br 0.39 -2.14 -1.16
C 0.63 1.10 -0.45
H -1.66 1.54 -1.21

Structure: NC(=O)[C@@H]1C(=O)OC[C@@H]1Br

13
C4H6N2O
C -1.35 -1.24 2.01
H -2.01 -0.73 2.71
H 1.65 -0.48 -2.65
H 0.36 2.43 -0.21
N 0.39 1.45 -0.42
H 0.79 -0.88 -1.20
H -1.95 -1.94 1.43
C -0.20 0.56 0.41
N 1.04 -0.20 -1.90
C -0.71 -0.26 1.13
C 1.05 1.12 -1.60
H -0.61 -1.80 2.58
O 1.55 1.98 -2.29

Structure: CC#CNC(N)=O

18
C5H9NO2S
O -1.87 -0.91 0.78
H -0.26 -0.86 1.74
C -1.87 -1.13 -1.85
C 0.51 1.61 1.10
H -0.27 3.66 1.68
H 2.72 -0.65 0.44
C 0.09 2.70 1.40
C 0.97 0.26 0.73
H -1.48 -0.65 -2.75
C 0.28 -0.19 -0.57
H 0.58 0.46 -1.40
O 0.69 -0.67 1.76
H -1.42 -2.11 -1.70
H 2.84 0.74 1.27
N 2.39 0.30 0.48
H -2.95 -1.22 -1.92
S -1.52 -0.11 -0.43
H 0.57 -1.23 -0.77

Structure: C#C[C@@](N)(O)C[S@@](C)=O

18
C5H9NO2S
H 0.80 2.55 -1.17
H -2.57 3.48 1.21
C -0.52 -0.27 -0.04
H 0.58 -3.73 -0.52
C 0.12 1.13 0.09
H -1.42 -0.23 -0.65
H 1.70 0.38 0.87
C -1.81 2.81 0.89
H -1.05 -3.02 -0.41
O 1.97 -1.15 -0.23
C -0.01 -2.90 -0.12
S 0.63 -1.40 -0.86
H 0.10 -2.84 0.96
C -0.93 2.06 0.54
H -0.75 -0.64 0.96
H 1.46 1.09 -1.42
O 1.10 1.11 1.10
N 0.59 1.56 -1.21

Structure: C#C[C@@](N)(O)C[S@](C)=O